Relaxed molecules, calculated positions (nm). Atoms in the order of the SMILES, hydrogens last

atom x y z
C1 -0.2221 -0.0743 -0.1442
C2 -0.1440 -0.0324 -0.0447
C3 0.0029 -0.0113 -0.0567
C4 0.0557 0.1219 -0.0063
C5 0.1303 0.0665 0.0906
C6 0.2166 0.1199 0.1901
N7 0.2876 0.1605 0.2722
C8 0.0903 -0.0757 0.0570
H9 -0.3283 -0.0883 -0.1303
H10 -0.1812 -0.0956 -0.2421
H11 -0.1873 -0.0113 0.0526
H12 0.0374 -0.0370 -0.1569
H13 0.0382 0.2239 -0.0372
H14 0.1710 -0.1399 0.0221
H15 0.0328 -0.1269 0.1338

Bonds of each atom but hydrogen, with their lengths:
C1: C2 0.1332, H9 0.1080, H10 0.1082
C2: C1 0.1332, C3 0.1489, H11 0.1086
C3: C2 0.1489, C4 0.1519, C8 0.1572, H12 0.1090
C4: C3 0.1519, C5 0.1343, H13 0.1080
C5: C4 0.1343, C6 0.1421, C8 0.1515
C6: C5 0.1421, N7 0.1159
N7: C6 0.1159
C8: C3 0.1572, C5 0.1515, H14 0.1089, H15 0.1087

Double bonds: C1=C2, C4=C5
Triple bond: C6#N7

SMILES: C=C[C@H]1C=C(C#N)C1

atom x y z
C1 -0.2433 0.1964 -0.0265
C2 -0.1579 0.1087 0.0276
C3 -0.1036 -0.0049 -0.0461
C4 -0.0181 -0.0911 0.0048
C5 0.0628 -0.1797 0.0579
O6 0.1989 -0.1748 0.0587
C7 0.2530 -0.0604 -0.0048
H8 -0.2820 0.2796 0.0303
H9 -0.2760 0.1863 -0.1291
H10 -0.1259 0.1199 0.1304
H11 -0.1367 -0.0167 -0.1489
H12 0.0258 -0.2682 0.1078
H13 0.3607 -0.0680 0.0050
H14 0.2249 -0.0580 -0.1102
H15 0.2173 0.0309 0.0433

Bonds of each atom but hydrogen, with their lengths:
C1: C2 0.1338, H8 0.1079, H9 0.1082
C2: C1 0.1338, C3 0.1459, H10 0.1082
C3: C2 0.1459, C4 0.1316, H11 0.1086
C4: C3 0.1316, C5 0.1312
C5: C4 0.1312, O6 0.1362, H12 0.1081
O6: C5 0.1362, C7 0.1416
C7: O6 0.1416, H13 0.1084, H14 0.1091, H15 0.1092

Double bonds: C1=C2, C3=C4, C4=C5

SMILES: C=CC=C=COC